# Calculated reaction enthalpies from bond strengths (gas phase, 298.15 K, bond dissociation enthalpies in kJ/mol, machine-learned potential, ±2 kJ/mol)

CC(=O)OCB(O)O + C (methane) -> COCB(O)O + CC=O (acetaldehyde): ΔH 129.1 kJ/mol
  broken: O-C in CC(=O)OCB(O)O 406.2, C-H in C (methane) 438.0
  formed: O-C in COCB(O)O 342.2, C-H in CC=O (acetaldehyde) 372.9

CC(=O)OCC(C)(C)C + C (methane) -> CCC(C)(C)COC(C)=O + [H][H] (hydrogen): ΔH 57.1 kJ/mol
  broken: C-H in CC(=O)OCC(C)(C)C 429.7, C-H in C (methane) 438.0
  formed: C-C in CCC(C)(C)COC(C)=O 375.2, H-H in [H][H] (hydrogen) 435.4